Bonds broken and formed, calculated (gas phase, 298.15 K, bond dissociation enthalpies in kJ/mol, machine-learned potential, ±2 kJ/mol)

FC(F)(F)c1ccc(C=CC[SiH3])cc1 + C -> CC(F)(F)F + [SiH3]CC=Cc1ccccc1
Broken: C-C in FC(F)(F)c1ccc(C=CC[SiH3])cc1 464.7, C-H in C 438.0
Formed: C-C in CC(F)(F)F 430.4, C-H in [SiH3]CC=Cc1ccccc1 472.7
ΔH = 902.7 - 903.1 = -0.4 kJ/mol

COC1CC([N+](=O)[O-])C(=O)O1 + F -> COC1CC(F)C(=O)O1 + O=[NH+][O-]
Broken: C-N in COC1CC([N+](=O)[O-])C(=O)O1 213.0, F-H in F 570.3
Formed: C-F in COC1CC(F)C(=O)O1 433.3, N-H in O=[NH+][O-] 294.5
ΔH = 783.3 - 727.8 = 55.5 kJ/mol

CC(=O)Oc1cccc(CCC(=O)O)c1 + Cl -> CC(=O)Oc1cccc(C(Cl)CC(=O)O)c1 + [H][H]
Broken: C-H in CC(=O)Oc1cccc(CCC(=O)O)c1 380.8, Cl-H in Cl 431.1
Formed: C-Cl in CC(=O)Oc1cccc(C(Cl)CC(=O)O)c1 306.7, H-H in [H][H] 435.4
ΔH = 811.9 - 742.1 = 69.8 kJ/mol

O=C(CBr)CC1CC1 + C -> CBr + CC(=O)CC1CC1
Broken: Br-C in O=C(CBr)CC1CC1 263.9, C-H in C 438.0
Formed: Br-C in CBr 293.5, C-H in CC(=O)CC1CC1 403.1
ΔH = 701.9 - 696.6 = 5.3 kJ/mol